Relaxed molecules, calculated positions (nm). Atoms in the order of the SMILES, hydrogens last

N#CCCO/C=C\S:

C6=C7 Z: O5 and S8 on the same side

atom x y z
N1 -0.0719 -0.1552 -0.3679
C2 -0.0303 -0.1028 -0.2736
C3 0.0166 -0.0361 -0.1524
C4 -0.1009 0.0032 -0.0631
O5 -0.0542 0.0689 0.0531
C6 -0.0010 -0.0150 0.1470
C7 0.0887 0.0275 0.2359
S8 0.1556 0.1888 0.2446
H9 0.0837 -0.1031 -0.0986
H10 0.0732 0.0528 -0.1797
H11 -0.1594 -0.0850 -0.0362
H12 -0.1658 0.0736 -0.1144
H13 -0.0394 -0.1164 0.1482
H14 0.1236 -0.0406 0.3119
H15 0.0816 0.2393 0.1453

CC(=O)ONC[C@H]1CO1:

atom x y z
C1 0.0537 -0.1683 0.2106
C2 -0.0224 -0.1505 0.0832
O3 -0.0085 -0.2142 -0.0181
O4 -0.1122 -0.0502 0.0960
N5 -0.1826 -0.0185 -0.0257
C6 -0.1148 0.0965 -0.0851
C7 0.0301 0.0761 -0.1195
C8 0.1242 0.1879 -0.1184
O9 0.1234 0.0926 -0.0121
H10 0.1206 -0.0833 0.2222
H11 0.1110 -0.2602 0.2057
H12 -0.0144 -0.1700 0.2953
H13 -0.1655 -0.1000 -0.0845
H14 -0.1246 0.1808 -0.0169
H15 -0.1711 0.1192 -0.1760
H16 0.0524 -0.0089 -0.1831
H17 0.0888 0.2866 -0.0914
H18 0.2114 0.1843 -0.1822

CN(C)[C@H](O)/C=C/C(=O)C=O:

C4 [C@H]: H18, O5, C6 anticlockwise seen from N2
C6=C7 E: C4 and C8 on opposite sides

atom x y z
C1 -0.2084 0.0342 -0.0227
N2 -0.1344 0.0702 0.0975
C3 -0.1840 0.1947 0.1533
C4 0.0084 0.0728 0.0781
O5 0.0541 0.1636 -0.0214
C6 0.0583 -0.0638 0.0427
C7 0.1421 -0.0904 -0.0578
C8 0.1857 -0.2288 -0.0827
O9 0.1528 -0.3259 -0.0174
C10 0.2794 -0.2526 -0.2005
O11 0.3184 -0.1646 -0.2730
H12 -0.1979 0.1087 -0.1023
H13 -0.1736 -0.0618 -0.0604
H14 -0.3137 0.0249 0.0029
H15 -0.1277 0.2197 0.2433
H16 -0.2885 0.1825 0.1808
H17 -0.1780 0.2790 0.0829
H18 0.0519 0.1003 0.1749
H19 0.0446 0.2529 0.0125
H20 0.0227 -0.1446 0.1055
H21 0.1794 -0.0128 -0.1230
H22 0.3079 -0.3583 -0.2132

C=CCC1=C[C@H]1CN:

atom x y z
C1 -0.0249 -0.1919 -0.1776
C2 -0.1051 -0.1019 -0.1211
C3 -0.0955 0.0462 -0.1448
C4 -0.0590 0.1174 -0.0200
C5 -0.0855 0.1998 0.0765
C6 0.0478 0.1296 0.0851
C7 0.0725 0.0176 0.1839
N8 0.1634 -0.0871 0.1377
H9 0.0528 -0.1622 -0.2468
H10 -0.0352 -0.2975 -0.1563
H11 -0.1818 -0.1343 -0.0516
H12 -0.0195 0.0656 -0.2208
H13 -0.1908 0.0846 -0.1817
H14 -0.1519 0.2702 0.1231
H15 0.1376 0.1864 0.0601
H16 -0.0233 -0.0288 0.2085
H17 0.1131 0.0579 0.2769
H18 0.1300 -0.1238 0.0494
H19 0.2550 -0.0479 0.1197

CC(=O)NC(=O)CCC(=O)Oc1ccccc1:

atom x y z
C1 0.1956 -0.0377 -0.3852
C2 0.1004 -0.1524 -0.3984
O3 0.1186 -0.2469 -0.4715
N4 -0.0168 -0.1509 -0.3214
C5 -0.0623 -0.0568 -0.2313
O6 -0.0035 0.0457 -0.2050
C7 -0.1958 -0.0927 -0.1690
C8 -0.2275 -0.0001 -0.0533
C9 -0.1250 -0.0156 0.0558
O10 -0.0528 -0.1106 0.0694
O11 -0.1269 0.0914 0.1386
C12 -0.0309 0.0951 0.2399
C13 0.1034 0.1057 0.2076
C14 0.1961 0.1169 0.3106
C15 0.1541 0.1177 0.4433
C16 0.0188 0.1072 0.4733
C17 -0.0749 0.0955 0.3711
H18 0.2289 -0.0279 -0.2821
H19 0.2794 -0.0569 -0.4512
H20 0.1465 0.0558 -0.4108
H21 -0.0729 -0.2336 -0.3351
H22 -0.1926 -0.1963 -0.1353
H23 -0.2726 -0.0852 -0.2462
H24 -0.2290 0.1039 -0.0849
H25 -0.3253 -0.0234 -0.0111
H26 0.1339 0.1049 0.1041
H27 0.3011 0.1251 0.2869
H28 0.2266 0.1267 0.5228
H29 -0.0142 0.1078 0.5762
H30 -0.1806 0.0874 0.3920

O=C(O)C/C=C/C(=O)C[SiH3]:

C5=C6 E: C4 and C7 on opposite sides

atom x y z
O1 -0.3055 0.0284 0.0817
C2 -0.2982 -0.0673 0.0096
O3 -0.4038 -0.1456 -0.0197
C4 -0.1739 -0.1144 -0.0616
C5 -0.0512 -0.0467 -0.0103
C6 0.0604 -0.1122 0.0230
C7 0.1848 -0.0483 0.0720
O8 0.2825 -0.1176 0.0937
C9 0.1897 0.1008 0.0911
Si10 0.2359 0.1923 -0.0670
H11 -0.4794 -0.1081 0.0273
H12 -0.1670 -0.2228 -0.0538
H13 -0.1888 -0.0916 -0.1676
H14 -0.0570 0.0609 -0.0011
H15 0.0665 -0.2200 0.0146
H16 0.0950 0.1401 0.1278
H17 0.2672 0.1217 0.1648
H18 0.1313 0.1727 -0.1693
H19 0.2472 0.3362 -0.0369
H20 0.3643 0.1418 -0.1182

Nc1ccc([C@H](O)/C=C\C(=O)C=O)cc1:

C6 [C@H]: H20, O7, C8 anticlockwise seen from C5
C8=C9 Z: C6 and C10 on the same side

atom x y z
N1 -0.1971 0.1655 0.3551
C2 -0.1267 0.0939 0.2582
C3 -0.1929 0.0398 0.1478
C4 -0.1239 -0.0367 0.0548
C5 0.0124 -0.0612 0.0696
C6 0.0884 -0.1423 -0.0330
O7 0.1797 -0.2334 0.0278
C8 0.1741 -0.0516 -0.1158
C9 0.1443 0.0060 -0.2333
C10 0.0190 -0.0126 -0.3064
O11 -0.0813 -0.0691 -0.2661
C12 0.0123 0.0458 -0.4473
O13 0.1011 0.1100 -0.4973
C14 0.0783 -0.0074 0.1802
C15 0.0099 0.0689 0.2735
H16 -0.2809 0.2098 0.3212
H17 -0.1408 0.2295 0.4086
H18 -0.2990 0.0570 0.1356
H19 -0.1760 -0.0771 -0.0309
H20 0.0170 -0.1951 -0.0963
H21 0.1305 -0.2847 0.0923
H22 0.2711 -0.0315 -0.0715
H23 0.2170 0.0696 -0.2817
H24 -0.0829 0.0244 -0.4987
H25 0.1839 -0.0266 0.1939
H26 0.0621 0.1088 0.3595

C=C/C=C/S:

C3=C4 E: C2 and S5 on opposite sides

atom x y z
C1 -0.0176 -0.0882 -0.1957
C2 -0.0597 -0.0176 -0.0901
C3 0.0207 0.0047 0.0286
C4 -0.0228 0.0760 0.1335
S5 0.0637 0.1098 0.2814
H6 -0.0803 -0.1027 -0.2824
H7 0.0809 -0.1329 -0.1971
H8 -0.1588 0.0265 -0.0909
H9 0.1199 -0.0393 0.0301
H10 -0.1217 0.1201 0.1328
H11 0.1755 0.0436 0.2497